Dissociation curves, calculated (isolated molecules, molecules kept rigid in the shapes that they have in contact, zero with the same shapes far apart, ±0.4 kJ/mol)

**C=C=CN(C)C and hydrogen sulfide (S), N···S**

distance (Å),interaction energy (kJ/mol)
3.04,-7.7
3.24,-16.2
3.44,-18.1
3.64,-17.0
3.84,-14.8
4.14,-11.1
4.44,-8.1
4.94,-4.7
5.44,-2.8
6.44,-1.2
7.44,-0.6
9.44,-0.2

**hydrogen peroxide (OO) and [SiH4], O···Si**

distance (Å),interaction energy (kJ/mol)
2.71,-2.6
2.91,-8.5
3.11,-9.9
3.31,-9.2
3.51,-7.7
3.81,-5.5
4.11,-3.7
4.61,-1.9
5.11,-1.0
6.11,-0.3
7.11,-0.1
9.11,0.0

**C=COC[SiH3] and chloroform (ClC(Cl)Cl), Si···Cl**

distance (Å),interaction energy (kJ/mol)
3.76,-8.3
3.96,-17.1
4.16,-19.1
4.36,-18.0
4.56,-15.7
4.86,-11.9
5.16,-8.8
5.66,-5.2
6.16,-3.2
7.16,-1.4
8.16,-0.7
10.16,-0.2

**C=C[C@@H](C)CN and fluorobenzene (Fc1ccccc1), N···C**

distance (Å),interaction energy (kJ/mol)
3.02,-7.6
3.22,-14.0
3.42,-15.5
3.62,-14.6
3.82,-12.8
4.12,-9.9
4.42,-7.3
4.92,-4.4
5.42,-2.7
6.42,-1.1
7.42,-0.5
9.42,-0.2